**Bonds broken and formed, computed (isolated molecules, 298.15 K, bond dissociation enthalpies in kcal/mol, ±0.5 kcal/mol)**

C#Cc1cnccc1C(=O)O + Br → O=C(O)c1ccncc1Br + C#C; broken C-C in C#Cc1cnccc1C(=O)O 137.4, Br-H in Br 87.2; formed C-Br in O=C(O)c1ccncc1Br 78.1, C-H in C#C 133.2; ΔH 224.6 - 211.3 = 13.3 kcal/mol